**Isomers of C11H15N3O3, calculated (gas phase, 298.15 K, ±0.3 kcal/mol)**

isomer: enthalpy above the lowest of these (kcal/mol)
CO/C(Cc1ccc([N+](=O)[O-])cc1)=N/CCN: 0.0
CO/C(Cc1ccc([N+](=O)[O-])cc1)=N\CCN: 4.2